Conformers (computed, gas phase, atoms numbered as in the SMILES, hydrogens last, from a machine-learned potential, ±0.4 kJ/mol):

C=CCCC(O)(O)C(C)C:

conformer,shape,energy above the lowest (kJ/mol)
1,C1-C2-C3-C4 -122°; C2-C3-C4-C5 70°; C3-C4-C5-O6 54°; C4-C5-O6-H18 -176°; C4-C5-O7-H19 52°,0.0
2,C1-C2-C3-C4 120°; C2-C3-C4-C5 -68°; C3-C4-C5-O6 -51°; C4-C5-O6-H18 176°; C4-C5-O7-H19 -53°,0.2
3,C1-C2-C3-C4 117°; C2-C3-C4-C5 -177°; C3-C4-C5-O6 65°; C4-C5-O6-H18 177°; C4-C5-O7-H19 -55°,4.4
4,C1-C2-C3-C4 -117°; C2-C3-C4-C5 -174°; C3-C4-C5-O6 63°; C4-C5-O6-H18 -179°; C4-C5-O7-H19 61°,4.8
5,C1-C2-C3-C4 -2°; C2-C3-C4-C5 -176°; C3-C4-C5-O6 -178°; C4-C5-O6-H18 -55°; C4-C5-O7-H19 176°,5.0

C=CCCC(O)(O)CC:

conformer,shape,energy above the lowest (kJ/mol)
1,C1-C2-C3-C4 -123°; C2-C3-C4-C5 68°; C3-C4-C5-O6 55°; C4-C5-O6-H17 -175°; C4-C5-O7-H18 53°,0.0
2,C1-C2-C3-C4 -120°; C2-C3-C4-C5 -174°; C3-C4-C5-O6 63°; C4-C5-O6-H17 59°; C4-C5-O7-H18 -179°,2.7
3,C1-C2-C3-C4 2°; C2-C3-C4-C5 177°; C3-C4-C5-O6 -64°; C4-C5-O6-H17 -180°; C4-C5-O7-H18 56°,3.2
4,C1-C2-C3-C4 118°; C2-C3-C4-C5 172°; C3-C4-C5-O6 -180°; C4-C5-O6-H17 57°; C4-C5-O7-H18 -178°,4.1
5,C1-C2-C3-C4 119°; C2-C3-C4-C5 -177°; C3-C4-C5-O6 179°; C4-C5-O6-H17 -57°; C4-C5-O7-H18 178°,4.6

C=CCCC(O)(O)OC(F)(F)F:

conformer,shape,energy above the lowest (kJ/mol)
1,C1-C2-C3-C4 118°; C2-C3-C4-C5 -64°; C3-C4-C5-O6 64°; C4-C5-O6-H20 -52°; C4-C5-O7-H21 -166°,0.0
2,C1-C2-C3-C4 115°; C2-C3-C4-C5 -63°; C3-C4-C5-O6 -168°; C4-C5-O6-H20 -166°; C4-C5-O7-H21 -59°,4.5
3,C1-C2-C3-C4 -117°; C2-C3-C4-C5 -177°; C3-C4-C5-O6 180°; C4-C5-O6-H20 61°; C4-C5-O7-H21 168°,9.3
4,C1-C2-C3-C4 109°; C2-C3-C4-C5 67°; C3-C4-C5-O6 -67°; C4-C5-O6-H20 -55°; C4-C5-O7-H21 -171°,12.7

C=CCCC(O)(O)P(C)C:

conformer,shape,energy above the lowest (kJ/mol)
1,C1-C2-C3-C4 -123°; C2-C3-C4-C5 70°; C3-C4-C5-O6 -65°; C4-C5-O6-H18 51°; C4-C5-O7-H19 179°,0.0
2,C1-C2-C3-C4 -120°; C2-C3-C4-C5 67°; C3-C4-C5-O6 -68°; C4-C5-O6-H18 53°; C4-C5-O7-H19 -176°,1.5
3,C1-C2-C3-C4 -117°; C2-C3-C4-C5 -175°; C3-C4-C5-O6 -57°; C4-C5-O6-H18 60°; C4-C5-O7-H19 177°,4.6
4,C1-C2-C3-C4 117°; C2-C3-C4-C5 180°; C3-C4-C5-O6 -60°; C4-C5-O6-H18 59°; C4-C5-O7-H19 -177°,6.4
5,C1-C2-C3-C4 129°; C2-C3-C4-C5 -53°; C3-C4-C5-O6 -37°; C4-C5-O6-H18 65°; C4-C5-O7-H19 178°,6.7

C=CCCC(O)(O)S(C)(=O)=O:

conformer,shape,energy above the lowest (kJ/mol)
1,C1-C2-C3-C4 117°; C2-C3-C4-C5 -67°; C3-C4-C5-O6 -56°; C4-C5-O6-H19 -164°; C4-C5-O7-H20 -57°; hydrogen bond O6-H···O10 2.16 Å,0.0
2,C1-C2-C3-C4 117°; C2-C3-C4-C5 177°; C3-C4-C5-O6 -60°; C4-C5-O6-H19 -161°; C4-C5-O7-H20 -174°; hydrogen bond O6-H···O10 2.22 Å,3.9
3,C1-C2-C3-C4 -117°; C2-C3-C4-C5 -178°; C3-C4-C5-O6 -60°; C4-C5-O6-H19 -160°; C4-C5-O7-H20 -172°; hydrogen bond O6-H···O10 2.21 Å,4.6
4,C1-C2-C3-C4 -119°; C2-C3-C4-C5 175°; C3-C4-C5-O6 -176°; C4-C5-O6-H19 -149°; C4-C5-O7-H20 -145°; hydrogen bond O6-H···O10 1.99 Å,7.2
5,C1-C2-C3-C4 -117°; C2-C3-C4-C5 -169°; C3-C4-C5-O6 53°; C4-C5-O6-H19 102°; C4-C5-O7-H20 154°; hydrogen bond O7-H···O11 2.01 Å,7.9

CC#CC(O)(O)CC=O:

conformer,shape,energy above the lowest (kJ/mol)
1,C3-C4-O5-H13 -173°; C3-C4-O6-H14 -62°; C3-C4-C7-C8 175°; C4-C7-C8-O9 -25°; hydrogen bond O5-H···O9 1.95 Å,0.0
2,C3-C4-O5-H13 59°; C3-C4-O6-H14 60°; C3-C4-C7-C8 -66°; C4-C7-C8-O9 -11°; hydrogen bond O6-H···O9 2.07 Å,3.0
3,C3-C4-O5-H13 178°; C3-C4-O6-H14 -50°; C3-C4-C7-C8 -56°; C4-C7-C8-O9 138°,8.6
4,C3-C4-O5-H13 52°; C3-C4-O6-H14 179°; C3-C4-C7-C8 -64°; C4-C7-C8-O9 -133°,8.6
5,C3-C4-O5-H13 179°; C3-C4-O6-H14 -179°; C3-C4-C7-C8 -180°; C4-C7-C8-O9 0°; hydrogen bond O5-H···O9 2.20 Å; hydrogen bond O6-H···O9 2.19 Å,10.0